Bond dissociation enthalpies of CSCC=CCC#N, computed (isolated molecules, 298.15 K, from a machine-learned potential, ±1.9 kJ/mol)

bond: radicals formed | bond dissociation enthalpy (kJ/mol)
C-S: C[S] + [CH2]C=CCC#N | 248.6
C-S: [CH3] + N#CCC=CC[S] | 313.2
C-H: CSCC=C[CH]C#N + [H] | 338.4
C-H: CS[CH]C=CCC#N + [H] | 346.9
C-C: [CH]=CCSC + [CH2]C#N | 393.7
C-H: [CH2]SCC=CCC#N + [H] | 393.8
C-C: [CH2]SC + [CH]=CCC#N | 398.4
C-C: [CH2]C=CCSC + [C]#N | 440.1
C-H: CSC[C]=CCC#N + [H] | 454.9
C-H: CSCC=[C]CC#N + [H] | 463.3